## Bond dissociation enthalpies, calculated (isolated molecules, 298.15 K, ±3 kJ/mol)

### C#CC(C=C)Sc1nncnc1NC(=O)C12CCNCC1CCO2

bond  radicals formed                                                 bond dissociation enthalpy (kJ/mol)
C-S   C#C[CH]C=C + O=C(Nc1ncnnc1[S])C12CCNCC1CCO2                     203
C-H   C#C[C](C=C)Sc1nncnc1NC(=O)C12CCNCC1CCO2 + hydrogen atom ([H])   327
C-C   C#C[CH]Sc1nncnc1NC(=O)C12CCNCC1CCO2 + vinyl radical ([CH]=C)    356
C-N   C#CC(C=C)Sc1nncnc1[NH] + O=[C]C12CCNCC1CCO2                     359
C-C   C#CC(C=C)Sc1nncnc1N[C]=O + C1C[C]2OCCC2CN1                      360
C-S   C#CC([S])C=C + O=C(Nc1[c]nncn1)C12CCNCC1CCO2                    360
C-H   C#CC(C=C)Sc1nncnc1NC(=O)C12CCN[CH]C1CCO2 + hydrogen atom ([H])  382
C-H   C#CC(C=C)Sc1nncnc1NC(=O)C12C[CH]NCC1CCO2 + hydrogen atom ([H])  390
C-H   C#CC(C=C)Sc1nncnc1NC(=O)C12CCNCC1C[CH]O2 + hydrogen atom ([H])  398
N-H   C#CC(C=C)Sc1nncnc1NC(=O)C12CC[N]CC1CCO2 + hydrogen atom ([H])   401
C-H   C#CC(C=C)Sc1nncnc1NC(=O)C12CCNC[C]1CCO2 + hydrogen atom ([H])   416
C-H   C#CC(C=C)Sc1nncnc1NC(=O)C12CCNCC1[CH]CO2 + hydrogen atom ([H])  417
N-H   C#CC(C=C)Sc1nncnc1[N]C(=O)C12CCNCC1CCO2 + hydrogen atom ([H])   420
C-H   C#CC(C=C)Sc1nncnc1NC(=O)C12[CH]CNCC1CCO2 + hydrogen atom ([H])  424
C-C   [C]#C + C=C[CH]Sc1nncnc1NC(=O)C12CCNCC1CCO2                     440
C-N   C#CC(C=C)Sc1[c]ncnn1 + [NH]C(=O)C12CCNCC1CCO2                   460
C-H   C#CC(C=C)Sc1nn[c]nc1NC(=O)C12CCNCC1CCO2 + hydrogen atom ([H])   463
C-H   C#CC([C]=C)Sc1nncnc1NC(=O)C12CCNCC1CCO2 + hydrogen atom ([H])   464
C-H   [CH]=CC(C#C)Sc1nncnc1NC(=O)C12CCNCC1CCO2 + hydrogen atom ([H])  471
C-H   [C]#CC(C=C)Sc1nncnc1NC(=O)C12CCNCC1CCO2 + hydrogen atom ([H])   560

### CC(=O)Oc1cccc2ccc(O)cc12

bond  radicals formed                                     bond dissociation enthalpy (kJ/mol)
C-O   acetyl radical (C[C]=O) + [O]c1cccc2ccc(O)cc12      287
O-H   CC(=O)Oc1cccc2ccc([O])cc12 + hydrogen atom ([H])    358
C-C   methyl radical ([CH3]) + O=[C]Oc1cccc2ccc(O)cc12    390
C-H   [CH2]C(=O)Oc1cccc2ccc(O)cc12 + hydrogen atom ([H])  412
C-O   CC([O])=O + Oc1ccc2ccc[c]c2c1                       419
C-O   CC(=O)Oc1cccc2cc[c]cc12 + hydroxyl radical ([OH])   468
C-H   CC(=O)Oc1c[c]cc2ccc(O)cc12 + hydrogen atom ([H])    474
C-H   CC(=O)Oc1cccc2[c]cc(O)cc12 + hydrogen atom ([H])    475
C-H   CC(=O)Oc1cc[c]c2ccc(O)cc12 + hydrogen atom ([H])    475
C-H   CC(=O)Oc1cccc2c[c]c(O)cc12 + hydrogen atom ([H])    476
C-H   CC(=O)Oc1cccc2ccc(O)[c]c12 + hydrogen atom ([H])    478
C-H   CC(=O)Oc1[c]ccc2ccc(O)cc12 + hydrogen atom ([H])    480

### O=Cc1ccc2cccc(F)c2c1

bond  radicals formed                               bond dissociation enthalpy (kJ/mol)
C-H   O=[C]c1ccc2cccc(F)c2c1 + hydrogen atom ([H])  382
C-C   formyl radical ([CH]=O) + Fc1cccc2cc[c]cc12   417
C-H   O=Cc1ccc2c[c]cc(F)c2c1 + hydrogen atom ([H])  474
C-H   O=Cc1c[c]c2cccc(F)c2c1 + hydrogen atom ([H])  475
C-H   O=Cc1ccc2[c]ccc(F)c2c1 + hydrogen atom ([H])  478
C-H   O=Cc1[c]cc2cccc(F)c2c1 + hydrogen atom ([H])  480
C-H   O=Cc1[c]c2c(F)cccc2cc1 + hydrogen atom ([H])  481
C-H   O=Cc1ccc2cc[c]c(F)c2c1 + hydrogen atom ([H])  484
C-F   O=Cc1ccc2ccc[c]c2c1 + fluorine atom ([F])     529

### CC(C)(C)CC(=O)SCC(F)F

bond  radicals formed                                    bond dissociation enthalpy (kJ/mol)
C-S   CC(C)(C)C[C]=O + FC(F)C[S]                         318
C-S   CC(C)(C)CC(=O)[S] + [CH2]C(F)F                     330
C-C   tert-butyl radical (C[C](C)C) + [CH2]C(=O)SCC(F)F  344
C-C   [CH2]C(C)(C)C + O=[C]SCC(F)F                       356
C-C   methyl radical ([CH3]) + C[C](C)CC(=O)SCC(F)F      362
C-C   [CH2]SC(=O)CC(C)(C)C + F[CH]F                      372
C-H   CC(C)(C)[CH]C(=O)SCC(F)F + hydrogen atom ([H])     390
C-H   CC(C)(C)CC(=O)S[CH]C(F)F + hydrogen atom ([H])     406
C-H   [CH2]C(C)(C)CC(=O)SCC(F)F + hydrogen atom ([H])    429
C-H   CC(C)(C)CC(=O)SC[C](F)F + hydrogen atom ([H])      431
C-F   CC(C)(C)CC(=O)SC[CH]F + fluorine atom ([F])        500

### C=CCOC(=O)c1cccc(C(C)C)c1

bond  radicals formed                                      bond dissociation enthalpy (kJ/mol)
C-O   allyl radical ([CH2]C=C) + CC(C)c1cccc(C([O])=O)c1   308
C-C   C=CCOC(=O)c1cccc([CH]C)c1 + methyl radical ([CH3])   321
C-H   C=C[CH]OC(=O)c1cccc(C(C)C)c1 + hydrogen atom ([H])   347
C-H   C=CCOC(=O)c1cccc([C](C)C)c1 + hydrogen atom ([H])    364
C-C   vinyl radical ([CH]=C) + [CH2]OC(=O)c1cccc(C(C)C)c1  415
C-O   C=CC[O] + CC(C)c1cccc([C]=O)c1                       420
C-C   C=CCOC(=O)c1c[c]ccc1 + isopropyl radical (C[CH]C)    424
C-H   [CH2]C(C)c1cccc(C(=O)OCC=C)c1 + hydrogen atom ([H])  426
C-C   C=CCO[C]=O + CC(C)c1c[c]ccc1                         450
C-H   C=[C]COC(=O)c1cccc(C(C)C)c1 + hydrogen atom ([H])    458
C-H   [CH]=CCOC(=O)c1cccc(C(C)C)c1 + hydrogen atom ([H])   465
C-H   C=CCOC(=O)c1cc[c]c(C(C)C)c1 + hydrogen atom ([H])    469
C-H   C=CCOC(=O)c1c[c]cc(C(C)C)c1 + hydrogen atom ([H])    472
C-H   C=CCOC(=O)c1[c]c(C(C)C)ccc1 + hydrogen atom ([H])    473
C-H   C=CCOC(=O)c1[c]ccc(C(C)C)c1 + hydrogen atom ([H])    476